**Conformers of CC(=O)N/C=C(\O)CC(C)(C)C (computed, gas phase, atoms numbered as in the SMILES, hydrogens last, ±0.1 kcal/mol)**

conformer,shape,relative energy (kcal/mol)
1,C1-C2-N4-C5 178°; C2-N4-C5-C6 35°; C5-C6-O7-H18 -28°; C5-C6-C8-C9 100°; C6-C8-C9-C10 59°; hydrogen bond O7-H···O3 1.67 Å,0.00
2,C1-C2-N4-C5 179°; C2-N4-C5-C6 -179°; C5-C6-O7-H18 -180°; C5-C6-C8-C9 -103°; C6-C8-C9-C10 -178°,2.55